Dissociation curves (computed, gas phase, molecules kept rigid in the shapes that they have in contact, zero with the same shapes far apart, machine-learned potential, ±0.1 kcal/mol)

**CC[C@@H]([SiH3])Cl and CC(C)=O, Cl···C**

distance (Å): energy (kcal/mol)
- 3.14: -2.6
- 3.34: -4.1
- 3.54: -4.5
- 3.74: -4.3
- 3.94: -3.8
- 4.24: -3.1
- 4.54: -2.4
- 5.04: -1.6
- 5.54: -1.0
- 6.54: -0.5
- 7.54: -0.3
- 9.54: -0.1

**FCCS and COC=O, S···O**

- 3.08: -2.3
- 3.28: -3.8
- 3.48: -4.2
- 3.68: -4.0
- 3.88: -3.6
- 4.18: -2.9
- 4.48: -2.2
- 4.98: -1.5
- 5.48: -1.0
- 6.48: -0.4
- 7.48: -0.2
- 9.48: -0.1